Calculated reaction thermochemistry (gas phase, 298.15 K, ±0.7 kcal/mol)

reaction: type; reaction enthalpy (kcal/mol); Gibbs energy of reaction (kcal/mol)
NCCCc1ccccc1 + nitric acid (O[N+](=O)[O-]) = NCCCc1ccccc1[N+](=O)[O-] + water (O): nitration of the aromatic ring with nitric acid; -28.7; -27.0
NCCCc1ccccc1 + methane (C) = CCCN + toluene (Cc1ccccc1): exchange of groups with methane; 3.5; 0.4
NCCCc1ccccc1 + chlorine (ClCl) = NCCCc1ccc(Cl)cc1 + hydrogen chloride (Cl): chlorination of the aromatic ring; -29.7; -29.2
NCCCc1ccccc1 + chlorine (ClCl) = NCCC(Cl)c1ccccc1 + hydrogen chloride (Cl): chlorination of a saturated carbon; -30.6; -29.9